Conformers of N[C@](O)(CCF)[C@@H]1CO1 (computed, isolated molecules, atoms numbered as in the SMILES, hydrogens last, machine-learned potential, ±0.4 kJ/mol)

conformer: shape, ΔE (kJ/mol)
1: H10-N1-C2-O3 72°; N1-C2-O3-H12 157°; N1-C2-C4-C5 71°; C2-C4-C5-F6 -69°; N1-C2-C7-C8 -86°; hydrogen bond O3-H···O9 2.13 Å, 0.0
2: H10-N1-C2-O3 -62°; N1-C2-O3-H12 62°; N1-C2-C4-C5 72°; C2-C4-C5-F6 -66°; N1-C2-C7-C8 26°, 2.8
3: H10-N1-C2-O3 -54°; N1-C2-O3-H12 -172°; N1-C2-C4-C5 -173°; C2-C4-C5-F6 -63°; N1-C2-C7-C8 -91°, 2.9
4: H10-N1-C2-O3 58°; N1-C2-O3-H12 160°; N1-C2-C4-C5 -55°; C2-C4-C5-F6 -73°; N1-C2-C7-C8 -87°; hydrogen bond O3-H···O9 2.15 Å, 4.6
5: H10-N1-C2-O3 -67°; N1-C2-O3-H12 62°; N1-C2-C4-C5 173°; C2-C4-C5-F6 179°; N1-C2-C7-C8 27°, 8.7